Computed conformers (gas phase, atoms numbered as in the SMILES, hydrogens last, machine-learned potential, ±0.1 kcal/mol)

C=CCC(=O)/C=C/[C@@H](O)CC(C)=O

conformer	shape	energy above the lowest (kcal/mol)
1	C1-C2-C3-C4 -114°; C2-C3-C4-O5 115°; C3-C4-C6-C7 177°; C6-C7-C8-O9 -2°; C7-C8-O9-H22 -174°; hydrogen bond O9-H···O13 2.08 Å	0.00
2	C1-C2-C3-C4 -14°; C2-C3-C4-O5 106°; C3-C4-C6-C7 -178°; C6-C7-C8-O9 -2°; C7-C8-O9-H22 -174°; hydrogen bond O9-H···O13 2.09 Å	0.42
3	C1-C2-C3-C4 -129°; C2-C3-C4-O5 -5°; C3-C4-C6-C7 -174°; C6-C7-C8-O9 -1°; C7-C8-O9-H22 77°; hydrogen bond O9-H···O13 1.96 Å	0.72
4	C1-C2-C3-C4 120°; C2-C3-C4-O5 95°; C3-C4-C6-C7 -1°; C6-C7-C8-O9 131°; C7-C8-O9-H22 68°; hydrogen bond O9-H···O13 2.06 Å	0.73
5	C1-C2-C3-C4 116°; C2-C3-C4-O5 107°; C3-C4-C6-C7 -176°; C6-C7-C8-O9 -4°; C7-C8-O9-H22 78°; hydrogen bond O9-H···O13 1.95 Å	0.76

C=CCC(=O)/C=C\[C@@H](O)CCl

conformer	shape	energy above the lowest (kcal/mol)
1	C1-C2-C3-C4 128°; C2-C3-C4-O5 5°; C3-C4-C6-C7 161°; C6-C7-C8-O9 71°; C7-C8-O9-H20 -71°; hydrogen bond O9-H···O5 1.95 Å	0.00
2	C1-C2-C3-C4 115°; C2-C3-C4-O5 102°; C3-C4-C6-C7 -167°; C6-C7-C8-O9 158°; C7-C8-O9-H20 174°	0.05
3	C1-C2-C3-C4 117°; C2-C3-C4-O5 113°; C3-C4-C6-C7 166°; C6-C7-C8-O9 67°; C7-C8-O9-H20 -71°; hydrogen bond O9-H···O5 1.91 Å	0.17
4	C1-C2-C3-C4 116°; C2-C3-C4-O5 108°; C3-C4-C6-C7 -173°; C6-C7-C8-O9 -47°; C7-C8-O9-H20 58°; hydrogen bond O9-H···O5 1.79 Å	0.82

C=CCC(=O)/C=C/[C@@H](O)NC(C)=O

conformer	shape	energy above the lowest (kcal/mol)
1	C1-C2-C3-C4 126°; C2-C3-C4-O5 96°; C3-C4-C6-C7 0°; C6-C7-C8-O9 0°; C7-C8-O9-H22 -172°; hydrogen bond O9-H···O13 2.25 Å	0.00
2	C1-C2-C3-C4 123°; C2-C3-C4-O5 95°; C3-C4-C6-C7 -1°; C6-C7-C8-O9 137°; C7-C8-O9-H22 -179°; hydrogen bond O9-H···O13 2.12 Å	0.33
3	C1-C2-C3-C4 -130°; C2-C3-C4-O5 -5°; C3-C4-C6-C7 3°; C6-C7-C8-O9 117°; C7-C8-O9-H22 66°; hydrogen bond O9-H···O13 2.05 Å	0.94
4	C1-C2-C3-C4 128°; C2-C3-C4-O5 4°; C3-C4-C6-C7 172°; C6-C7-C8-O9 6°; C7-C8-O9-H22 68°; hydrogen bond O9-H···O13 2.03 Å	1.29

C=CCC(=O)/C=C\[C@@H](O)NC(C)=O

conformer	shape	energy above the lowest (kcal/mol)
1	C1-C2-C3-C4 115°; C2-C3-C4-O5 105°; C3-C4-C6-C7 -169°; C6-C7-C8-O9 160°; C7-C8-O9-H22 70°; hydrogen bond O9-H···O13 1.99 Å	0.00
2	C1-C2-C3-C4 114°; C2-C3-C4-O5 103°; C3-C4-C6-C7 -160°; C6-C7-C8-O9 162°; C7-C8-O9-H22 176°; hydrogen bond O9-H···O13 1.96 Å	1.35
3	C1-C2-C3-C4 -128°; C2-C3-C4-O5 -5°; C3-C4-C6-C7 160°; C6-C7-C8-O9 71°; C7-C8-O9-H22 -71°; hydrogen bond O9-H···O5 1.92 Å	2.06
4	C1-C2-C3-C4 118°; C2-C3-C4-O5 120°; C3-C4-C6-C7 161°; C6-C7-C8-O9 70°; C7-C8-O9-H22 -71°; hydrogen bond O9-H···O5 1.91 Å	2.20